## Calculated geometry (gas phase, Å, at the energy minimum)

40
C10H19N3O7S
N -1.165 2.248 -1.252
C 1.187 -0.035 1.634
C -0.029 1.650 -0.556
N 1.395 -2.613 -1.138
O 0.696 -3.437 -1.688
H 0.042 1.971 0.480
C -1.467 -0.447 -0.153
O -1.820 -0.681 2.481
N 2.959 1.596 1.255
H 2.112 1.163 3.102
H 1.640 -2.463 0.913
H -0.871 3.044 -1.798
C 0.892 0.190 -2.814
H 0.495 -0.444 2.356
C -0.096 0.124 -0.586
H 0.903 1.947 -1.038
H -1.831 2.581 -0.569
H -4.270 0.400 0.220
C -1.413 -1.973 -0.179
H 3.250 1.070 0.439
O -0.312 -2.499 0.556
O 4.164 1.865 1.976
H 0.558 1.176 -3.140
H -1.358 -2.302 -1.214
H -2.158 -0.096 -0.922
H 1.894 0.260 -2.386
H -4.445 0.105 1.973
O -2.093 1.565 1.466
S -2.224 0.137 1.375
C 0.928 -2.029 0.214
O 2.489 -2.229 -1.528
H 4.230 2.821 1.930
C 1.065 -0.504 0.212
H 0.936 -0.477 -3.669
O -0.036 -0.395 -1.920
H -2.286 -2.417 0.290
C -3.934 -0.199 1.062
H -4.087 -1.259 0.887
H 1.983 -0.277 -0.333
C 2.076 0.866 2.064

Structure: CO[C@]1(CN)[C@@H](/C=C\NO)[C@H]([N+](=O)[O-])OC[C@H]1S(C)(=O)=O

25
C7H14N2OS
N 1.715 -1.048 -1.708
C -1.468 1.489 -1.378
H -2.094 0.180 2.247
H 2.332 -0.804 0.813
H -1.060 -1.655 1.050
C -1.337 -0.731 0.533
H -2.237 -0.908 -0.054
H 2.655 0.823 1.430
C 1.883 0.076 1.258
H -2.427 1.201 -0.949
H 2.176 -1.842 -2.131
C 0.589 -1.491 -0.894
H 0.960 -2.079 -0.054
H 1.360 -0.472 -2.460
C -0.168 -0.290 -0.360
H -1.623 1.896 -2.374
H -0.250 1.863 2.222
H -0.133 -2.112 -1.436
O -0.609 0.378 -1.543
H 0.895 1.569 -0.030
S 0.930 -0.230 2.793
N -1.515 0.391 1.447
C 0.666 0.667 0.535
C -0.214 0.869 1.786
H -1.027 2.259 -0.743

Structure: CO[C@]1(CN)CN[C@H]2SC[C@H]21

25
C7H14N2OS
S -3.301 1.108 0.028
H 0.664 -0.409 -2.307
H -0.197 -1.823 -1.693
H 0.687 1.542 1.604
C 0.901 -1.407 0.593
H -1.727 -0.900 0.285
C 1.509 1.403 0.901
H -1.478 1.913 1.447
N 2.126 -1.805 -0.088
H 0.222 -2.260 0.622
H 1.940 2.371 0.662
H -1.377 0.353 -2.901
H -1.273 1.756 -1.053
H 2.641 -2.481 0.458
C -1.194 0.055 0.263
H 1.050 -1.081 1.630
N -1.453 -0.127 -2.017
C -0.130 -0.738 -1.641
H -2.237 0.484 2.215
H 2.274 0.785 1.379
C 0.224 -0.297 -0.189
O 1.071 0.843 -0.322
H 2.724 -0.999 -0.218
C -1.935 0.941 1.279
C -1.732 0.771 -0.937

Structure: CO[C@]1(CN)CN[C@H]2SC[C@@H]21